**Vibrations, computed (isolated molecules, harmonic)**

CSCOC(=N)CNC(C)=O, C6H12N2O2S

Frequencies (harmonic, cm-1): 21, 26, 37, 59, 71, 76, 127, 153, 178, 258, 286, 308, 326, 392, 420, 500, 533, 623, 636, 696, 734, 818, 856, 885, 905, 948, 979, 983, 1008, 1032, 1057, 1065, 1108, 1152, 1258, 1266, 1296, 1315, 1350, 1364, 1407, 1442, 1458, 1475, 1480, 1485, 1494, 1496, 1552, 1720, 1761, 3050, 3059, 3068, 3074, 3128, 3131, 3142, 3144, 3151, 3154, 3508, 3667
Zero-point energy: 117.4 kcal/mol
Entropy at 298.15 K (vibrations below 60 cm^-1 counted as 60): 496.9 J/(mol K)
Rotational constants (GHz): 2.793, 0.331, 0.317

O=S(=O)(COc1nnsn1)Nc1ccccc1, C8H8N4O3S2

Frequencies (harmonic, cm-1): 28, 38, 61, 67, 79, 137, 168, 199, 232, 277, 295, 323, 347, 358, 414, 510, 517, 531, 540, 553, 568, 616, 624, 632, 687, 707, 748, 766, 778, 842, 847, 851, 894, 921, 935, 957, 989, 1007, 1018, 1035, 1051, 1104, 1108, 1174, 1196, 1204, 1226, 1245, 1269, 1308, 1340, 1351, 1382, 1401, 1453, 1467, 1512, 1532, 1543, 1642, 1651, 3093, 3170, 3173, 3190, 3198, 3211, 3224, 3573
Zero-point energy: 108.8 kcal/mol
Entropy at 298.15 K (vibrations below 60 cm^-1 counted as 60): 510.3 J/(mol K)
Rotational constants (GHz): 0.605, 0.374, 0.276

CC(=O)c1cccc(/C=C\CC(C)(C)C)c1, C15H20O

Frequencies (harmonic, cm-1): 13, 26, 40, 48, 99, 117, 158, 176, 202, 222, 232, 270, 276, 301, 329, 336, 364, 397, 406, 415, 426, 444, 465, 493, 560, 597, 612, 671, 706, 720, 730, 787, 828, 893, 912, 930, 942, 950, 952, 958, 961, 968, 1001, 1008, 1014, 1016, 1047, 1058, 1082, 1104, 1108, 1180, 1186, 1213, 1238, 1268, 1282, 1289, 1324, 1328, 1341, 1347, 1395, 1401, 1402, 1428, 1440, 1457, 1478, 1483, 1486, 1488, 1491, 1494, 1511, 1514, 1520, 1523, 1624, 1649, 1693, 1745, 3019, 3021, 3023, 3028, 3046, 3091, 3096, 3098, 3100, 3104, 3107, 3110, 3117, 3142, 3163, 3165, 3176, 3196, 3198, 3214
Zero-point energy: 195.6 kcal/mol
Entropy at 298.15 K (vibrations below 60 cm^-1 counted as 60): 543.0 J/(mol K)
Rotational constants (GHz): 0.816, 0.290, 0.254

CO/C=C/S(C)(=O)=O, C4H8O3S

Frequencies (harmonic, cm-1): 78, 96, 159, 222, 239, 255, 305, 317, 360, 416, 504, 521, 583, 765, 792, 884, 973, 980, 987, 1006, 1168, 1184, 1199, 1263, 1273, 1352, 1354, 1377, 1462, 1463, 1475, 1505, 1513, 1669, 3036, 3061, 3111, 3165, 3176, 3177, 3216, 3231
Zero-point energy: 78.4 kcal/mol
Entropy at 298.15 K (vibrations below 60 cm^-1 counted as 60): 389.0 J/(mol K)
Rotational constants (GHz): 3.768, 0.929, 0.898

CO/C=C\S(C)(=O)=O, C4H8O3S

Frequencies (harmonic, cm-1): 46, 73, 121, 154, 213, 227, 278, 333, 348, 414, 498, 543, 665, 717, 745, 827, 951, 977, 981, 1016, 1146, 1170, 1184, 1204, 1303, 1349, 1376, 1398, 1460, 1468, 1486, 1503, 1516, 1686, 3038, 3062, 3116, 3145, 3167, 3174, 3181, 3240
Zero-point energy: 77.9 kcal/mol
Entropy at 298.15 K (vibrations below 60 cm^-1 counted as 60): 399.7 J/(mol K)
Rotational constants (GHz): 3.735, 1.064, 1.018

O=C(F)[C@@]1(/C=C/c2cnn[nH]2)CC[C@@](O)([C@@H](O)OC(F)(F)F)CS1, C12H13F4N3O4S

Frequencies (harmonic, cm-1): 17, 28, 28, 30, 44, 60, 70, 80, 99, 108, 132, 155, 179, 187, 215, 246, 261, 272, 305, 335, 346, 367, 388, 397, 412, 427, 429, 435, 466, 505, 534, 553, 555, 573, 603, 627, 642, 658, 671, 686, 705, 715, 751, 774, 809, 810, 836, 848, 859, 882, 898, 914, 984, 989, 997, 1017, 1035, 1040, 1068, 1082, 1085, 1111, 1136, 1138, 1145, 1176, 1206, 1209, 1230, 1236, 1247, 1275, 1286, 1293, 1302, 1312, 1323, 1340, 1351, 1372, 1380, 1387, 1405, 1418, 1458, 1460, 1470, 1489, 1503, 1593, 1708, 1887, 3064, 3064, 3075, 3110, 3116, 3119, 3133, 3166, 3195, 3276, 3665, 3757, 3793
Zero-point energy: 166.7 kcal/mol
Entropy at 298.15 K (vibrations below 60 cm^-1 counted as 60): 661.6 J/(mol K)
Rotational constants (GHz): 0.509, 0.093, 0.088